Conformers of CC(=O)O/C=C(\O)CCC(=O)O (calculated, isolated molecules, atoms numbered as in the SMILES, hydrogens last, machine-learned potential, ±0.1 kcal/mol)

conformer	shape	energy above the lowest (kcal/mol)
1	C1-C2-O4-C5 -180°; C2-O4-C5-C6 -176°; C5-C6-O7-H17 -1°; C5-C6-C8-C9 -119°; C6-C8-C9-C10 -179°	0.00
2	C1-C2-O4-C5 178°; C2-O4-C5-C6 176°; C5-C6-O7-H17 -176°; C5-C6-C8-C9 112°; C6-C8-C9-C10 77°; hydrogen bond O7-H···O11 1.85 Å	0.16
3	C1-C2-O4-C5 179°; C2-O4-C5-C6 172°; C5-C6-O7-H17 1°; C5-C6-C8-C9 -115°; C6-C8-C9-C10 74°	0.18
4	C1-C2-O4-C5 180°; C2-O4-C5-C6 176°; C5-C6-O7-H17 0°; C5-C6-C8-C9 118°; C6-C8-C9-C10 -180°	1.23
5	C1-C2-O4-C5 179°; C2-O4-C5-C6 176°; C5-C6-O7-H17 -3°; C5-C6-C8-C9 114°; C6-C8-C9-C10 66°	1.41